# Computed conformers (isolated molecules, atoms numbered as in the SMILES, hydrogens last, ±0.004 eV)

## O=C1CC[C@@H](Br)O1

conformer  shape                    relative energy (eV)
1          differs in other angles  0.000
2          differs in other angles  0.106

## O=C1OC[C@@H]1CO

conformer  shape                                 relative energy (eV)
1          C4-C5-C6-O7 -46°; C5-C6-O7-H13 -76°   0.000
2          C4-C5-C6-O7 -164°; C5-C6-O7-H13 56°   0.026
3          C4-C5-C6-O7 74°; C5-C6-O7-H13 179°    0.052
4          C4-C5-C6-O7 -179°; C5-C6-O7-H13 168°  0.149
5          C4-C5-C6-O7 -167°; C5-C6-O7-H13 -64°  0.167

## C#CC[C@@H](C)[C@@]1(C(C)C)Nc2nnc(C)nc2[C@@H]1C=C

conformer  shape                                                                      relative energy (eV)
1          C2-C3-C4-C5 167°; C3-C4-C6-C7 69°; C4-C6-C7-C8 174°; C17-C18-C19-C20 14°   0.000
2          C2-C3-C4-C5 -39°; C3-C4-C6-C7 59°; C4-C6-C7-C8 167°; C17-C18-C19-C20 117°  0.018
3          C2-C3-C4-C5 62°; C3-C4-C6-C7 178°; C4-C6-C7-C8 82°; C17-C18-C19-C20 125°   0.045
4          C2-C3-C4-C5 -53°; C3-C4-C6-C7 177°; C4-C6-C7-C8 82°; C17-C18-C19-C20 124°  0.068
5          C2-C3-C4-C5 66°; C3-C4-C6-C7 -78°; C4-C6-C7-C8 176°; C17-C18-C19-C20 8°    0.071